**Calculated bonds broken and formed (gas phase, 298.15 K, bond dissociation enthalpies in kcal/mol, from a machine-learned potential, ±0.6 kcal/mol)**

COP(=O)(OC)OC1CCCC1 + Br → COP(=O)(OC)OC1CCCC1Br + [H][H]; broken C-H in COP(=O)(OC)OC1CCCC1 97.5, Br-H in Br 87.2; formed C-Br in COP(=O)(OC)OC1CCCC1Br 69.4, H-H in [H][H] 104.1; ΔH 184.7 - 173.5 = 11.2 kcal/mol

COP(=O)(OC)OC1CCCC1CO + S → OCS + COP(=O)(OC)OC1CCCC1; broken C-C in COP(=O)(OC)OC1CCCC1CO 89.3, S-H in S 90.9; formed C-S in OCS 72.8, C-H in COP(=O)(OC)OC1CCCC1 97.5; ΔH 180.2 - 170.3 = 9.9 kcal/mol